Tautomeric equilibria (calculated, isolated molecules, 298.15 K, machine-learned potential, ±3 kJ/mol)

tautomer A	tautomer B	ΔH (A to B) (kJ/mol)	ΔG (A to B) (kJ/mol)
C#CCC(C(O)=NCC(N)=O)C1CC1	C#CCC(C(=O)NCC(N)=O)C1CC1	-54.4	-55.8
C#CCC(C(O)=NC=C(N)O)C1CC1	C#CCC(C(=O)NCC(N)=O)C1CC1	-132.7	-134.8
C#CCC(=C(O)NCC(N)=O)C1CC1	C#CCC(C(=O)NCC(N)=O)C1CC1	-105.2	-105.2
C#CCC(=C(O)NCC(=N)O)C1CC1	C#CCC(C(=O)NCC(N)=O)C1CC1	-158.3	-160.0
C#CCC(Cl)C(O)=NCC(F)(F)F	C#CCC(Cl)C(=O)NCC(F)(F)F	-57.6	-57.6
C#CCC(Cl)=C(O)NCC(F)(F)F	C#CCC(Cl)C(=O)NCC(F)(F)F	-98.8	-99.8
C#CCC(NC(=C)O)C(O)=NCC=C	C#CCC(NC(C)=O)C(=O)NCC=C	-159.5	-162.7
C#CCC(N=C(C)O)=C(O)NCC=C	C#CCC(NC(C)=O)C(=O)NCC=C	-151.3	-152.5
C#CCC(N=C(C)O)C(O)=NCC=C	C#CCC(NC(C)=O)C(=O)NCC=C	-115.6	-120.2
C#CCC(N=C(C)O)C(=O)NCC=C	C#CCC(NC(C)=O)C(=O)NCC=C	-50.3	-49.7